Calculated enthalpies of isomers (isolated molecules, 298.15 K):

C13H24N2S (±1.1 kJ/mol):

isomer: ΔH relative to the lowest isomer listed (kJ/mol)
C1CC[C@H]2C[C@@H](CN[C@@H]3CNCS3)C[C@H]2C1: 13.3
C1CC[C@H]2C[C@H](CN[C@@H]3CNCS3)C[C@H]2C1: 0.5
C1CC[C@@H]2CC(CN[C@H]3CNCS3)C[C@H]2C1: 0.0
C1CC[C@@H]2CC(CN[C@@H]3CNCS3)C[C@H]2C1: 3.5

C7H10O3 (±1.9 kJ/mol):

C=CCCC(=O)OCC=O: 75.5
C#CC[C@@H](C)OC(=O)CO: 146.9
CC(=O)OC(=O)CC1CC1: 36.3
C=COC(=O)CCC(C)=O: 28.7
C=C(C)CC(=O)OC(C)=O: 0.0
C#CCC(=O)OCCOC: 218.2
CC#CCC(=O)OCCO: 153.9
CC(=O)CC(=O)CC(C)=O: 7.0
C=CCOC(=O)CC(C)=O: 49.2
C=CCC(=O)OC(=O)CC: 15.6
O=C(C[C@H]1CO1)C[C@@H]1CO1: 253.8
CC#CCC(=O)OCOC: 184.2

C12H24SSi (±1 kJ/mol):

C[Si](C)(C)[C@@]12CCCCC[C@H]1CSC2: 6.7
C[Si](C)(C)[C@@]12CCCCC[C@@H]1CSC2: 0.0

C12H12O2 (±1 kJ/mol):

C=C/C=C(/CO)C(=O)c1ccccc1: 5.2
C=C/C=C(\CO)C(=O)c1ccccc1: 0.0

C11H14FN3OS2 (±1.2 kJ/mol):

C=CO[C@@]12C[C@@H](Cc3cnc[nH]3)N[C@]1(F)SCS2: 0.0
C=CO[C@@]12C[C@H](Cc3cnc[nH]3)N[C@@]1(F)SCS2: 28.5
C=CO[C@@]12C[C@@H](Cc3cnc[nH]3)N[C@@]1(F)SCS2: 30.0
C=CO[C@@]12C[C@H](Cc3cnc[nH]3)N[C@]1(F)SCS2: 8.5

C5H9BrS (±0.7 kJ/mol):

CSC/C=C/CBr: 0.0
CSC/C=C\CBr: 5.3

C5H8Cl2 (±0.7 kJ/mol):

Cl[C@@H]1CC[C@@H](Cl)C1: 0.0
Cl[C@@H]1CC[C@H](Cl)C1: 4.4

C9H11N7O4 (±1.3 kJ/mol):

CN(C/C=N/O/C=N/O)c1c(C=O)nnnc1/C=N/O: 18.6
CN(C/C=N/O/C=N\O)c1c(C=O)nnnc1/C=N\O: 14.1
CN(C/C=N/O/C=N/O)c1c(C=O)nnnc1/C=N\O: 19.2
CN(C/C=N/O/C=N\O)c1c(C=O)nnnc1/C=N/O: 0.0